# Geometry, calculated (gas phase, Å, at the energy minimum)

28
C11H14O2S
C -1.325 1.743 -2.363
H 1.972 -1.617 -0.752
C 0.195 -1.347 2.136
O -2.326 0.554 -0.500
C 1.471 -1.147 0.085
H -1.486 0.525 -0.032
C 0.768 0.832 1.240
C 0.972 1.127 -2.063
C 1.995 1.086 -0.956
H -1.532 -2.380 2.879
C -2.059 0.509 -1.887
O -0.076 1.838 -1.652
S 1.119 0.342 -3.485
C -0.497 -2.193 3.167
C 0.864 -1.929 1.060
H 2.177 2.103 -0.606
H -1.864 2.643 -2.084
H -0.508 -1.699 4.136
H -3.023 0.459 -2.392
H -1.139 1.713 -3.434
H 0.908 -3.008 0.983
H 2.918 0.665 -1.342
H -0.004 -3.157 3.278
C 1.428 0.244 0.163
H -1.488 -0.383 -2.153
H -0.344 0.520 3.045
H 0.723 1.911 1.315
C 0.162 0.045 2.214
SMILES: Cc1ccc(CC(=S)OCCO)cc1